Relaxed molecules, calculated positions (Å). Atoms in the order of the SMILES, hydrogens last

**[O-]/[O+]=C/c1ccncc1**

atom x y z
O1 -3.262 2.156 -0.257
O2 -2.313 1.301 0.166
C3 -1.278 1.160 -0.568
C4 -0.241 0.252 -0.151
C5 0.892 0.109 -0.955
C6 1.887 -0.773 -0.553
N7 1.826 -1.497 0.566
C8 0.737 -1.348 1.330
C9 -0.315 -0.500 1.025
H10 -1.242 1.743 -1.481
H11 0.995 0.669 -1.874
H12 2.773 -0.904 -1.159
H13 0.708 -1.944 2.233
H14 -1.170 -0.424 1.680

Bonds of each atom but hydrogen, with their lengths:
O1: O2 1.346
O2: O1 1.346, C3 1.277
C3: O2 1.277, C4 1.440, H10 1.084
C4: C3 1.440, C5 1.397, C9 1.398
C5: C4 1.397, C6 1.389, H11 1.081
C6: C5 1.389, N7 1.334, H12 1.081
N7: C6 1.334, C8 1.339
C8: N7 1.339, C9 1.385, H13 1.082
C9: C4 1.398, C8 1.385, H14 1.080

Angles: O1–O2–C3 117°, O2–C3–C4 119°, C3–C4–C5 119°, C3–C4–C9 123°, C5–C4–C9 118°, C4–C5–C6 119°, C5–C6–N7 124°, C6–N7–C8 117°, N7–C8–C9 124°, C4–C9–C8 118°

O2=C3 E: O1 and C4 on opposite sides

**COC(=O)/C=C/[C@@H](O)C=O**

atom x y z
C1 -3.136 -2.003 -0.728
O2 -2.198 -0.931 -0.869
C3 -1.049 -1.110 -0.200
O4 -0.809 -2.087 0.467
C5 -0.142 0.042 -0.398
C6 1.051 0.045 0.193
C7 2.043 1.160 0.055
O8 1.627 2.153 -0.830
C9 2.328 1.754 1.422
O10 2.225 2.939 1.621
H11 -3.996 -1.717 -1.322
H12 -2.705 -2.931 -1.094
H13 -3.412 -2.127 0.316
H14 -0.466 0.854 -1.030
H15 1.337 -0.801 0.807
H16 2.995 0.720 -0.283
H17 1.674 2.985 -0.341
H18 2.633 1.055 2.214

Bonds of each atom but hydrogen, with their lengths:
C1: O2 1.431, H11 1.084, H12 1.087, H13 1.087
O2: C1 1.431, C3 1.342
C3: O2 1.342, O4 1.207, C5 1.480
O4: C3 1.207
C5: C3 1.480, C6 1.331, H14 1.079
C6: C5 1.331, C7 1.499, H15 1.084
C7: C6 1.499, O8 1.394, C9 1.517, H16 1.102
O8: C7 1.394, H17 0.966
C9: C7 1.517, O10 1.206, H18 1.099
O10: C9 1.206

Angles: C1–O2–C3 114°, O2–C3–O4 124°, O2–C3–C5 111°, O4–C3–C5 126°, C3–C5–C6 119°, C5–C6–C7 124°, C6–C7–O8 113°, C6–C7–C9 109°, O8–C7–C9 110°, C7–C9–O10 121°

C7 [C@@H]: H16, O8, C9 clockwise seen from C6
C5=C6 E: C3 and C7 on opposite sides